**Tautomeric equilibria (calculated, isolated molecules, 298.15 K, from a machine-learned potential, ±0.6 kcal/mol)**

tautomer A: tautomer B, ΔH (A to B) (kcal/mol), ΔG (A to B) (kcal/mol)
- C=CC1COC(O)=C1c1ccncc1: C=CC1COC(=O)C1c1ccncc1, -17.9, -18.0
- C=CC1COC(=O)C1=C1C=CNC=C1: C=CC1COC(=O)C1c1ccncc1, -10.3, -10.3